Tautomeric equilibria (computed, isolated molecules, 298.15 K, ±0.6 kcal/mol):

tautomer A,tautomer B,ΔH (A to B) (kcal/mol),ΔG (A to B) (kcal/mol)
CC(=O)Nc1coc(OC(C)=O)n1,CC(=O)Oc1nc(N=C(C)O)co1,7.2,8.0
CC(=O)Nc1coc(OC(C)=O)n1,C=C(O)Oc1nc(NC(C)=O)co1,22.0,22.9
CC(=O)Nc1coc(OC(C)=O)n1,C=C(O)Nc1coc(OC(=C)O)n1,47.6,49.0
CC(=O)Nc1coc(OC(C)=O)n1,C=C(O)Nc1coc(OC(C)=O)n1,25.6,25.9